**Proton affinities of C=CCC(=O)OC[SiH3] (calculated, gas phase, 298.15 K, ±0.5 kcal/mol)**

ion formed,atom,proton affinity (kcal/mol)
C=CCC(=[OH+])OC[SiH3],O,202.8
C=CCC(=O)[OH+]C[SiH3],O,180.3